Relaxed molecules, calculated positions (Å). Atoms in no particular order

15
C3H8N2O2
H -1.533 -1.224 1.032
H -0.421 0.454 -1.850
O -0.965 -0.299 -2.125
H 0.633 -0.686 1.518
H -0.111 -1.855 -1.049
C 0.869 0.947 0.336
N 2.053 1.236 0.982
O 0.514 1.554 -0.665
H -1.871 -1.837 -1.195
C -0.994 -1.205 -1.049
H 2.084 1.100 1.976
H 2.470 2.092 0.662
H -1.778 0.325 0.227
N 0.156 -0.072 0.883
C -1.105 -0.527 0.312

Bonds of each atom but hydrogen, with their lengths:
O3: H2 0.969, C10 1.407
C6: N7 1.379, O8 1.223, N14 1.359
N7: C6 1.379, H11 1.004, H12 1.005
O8: C6 1.223
C10: O3 1.407, H5 1.096, H9 1.091, C15 1.525
N14: H4 1.004, C6 1.359, C15 1.457
C15: H1 1.090, C10 1.525, H13 1.089, N14 1.457

Double bond: C6=O8

SMILES: NC(=O)NCCO

Atoms in the order of the SMILES: N7, C6, O8, N14, C15, C10, O3

19
C5H12OSi
H -2.597 -2.645 -0.721
H 1.627 -1.358 0.794
H 3.192 3.300 -0.644
H 2.702 0.744 0.851
C -1.837 -0.979 0.443
H -1.747 0.102 0.345
H 2.382 0.436 -0.858
Si 1.854 2.793 -0.274
H 0.909 3.045 -1.376
C 1.999 0.943 0.035
C -2.494 -1.564 -0.805
H 1.390 3.473 0.947
C 0.663 -0.890 0.625
H -3.487 -1.142 -0.961
H -0.411 -2.620 0.922
H -1.891 -1.354 -1.688
C -0.483 -1.566 0.690
O 0.702 0.451 0.366
H -2.476 -1.168 1.309

Bonds of each atom but hydrogen, with their lengths:
C5: H6 1.089, C11 1.527, C17 1.496, H19 1.093
Si8: H3 1.478, H9 1.473, C10 1.881, H12 1.473
C10: H4 1.095, H7 1.096, Si8 1.881, O18 1.426
C11: H1 1.089, C5 1.527, H14 1.090, H16 1.090
C13: H2 1.085, C17 1.332, O18 1.366
C17: C5 1.496, C13 1.332, H15 1.082
O18: C10 1.426, C13 1.366

Double bond: C13=C17

C17=C13 Z: C5 and O18 on the same side

SMILES: CC/C=C\OC[SiH3]

Atoms in the order of the SMILES: C11, C5, C17, C13, O18, C10, Si8

26
C8H12O5S
C -0.263 -1.378 -0.263
O 0.668 0.985 1.252
H -0.987 -2.163 2.883
C 0.270 1.801 -1.831
O -3.511 -2.399 1.647
H -0.673 -0.461 2.373
O -2.989 -0.096 0.883
H 2.998 1.948 -0.675
C 1.328 0.960 0.241
H -0.560 2.335 -1.385
C 0.701 0.568 -1.104
C -1.425 -1.197 2.645
H 0.554 3.156 -3.414
H 3.070 1.826 1.106
O -0.473 -0.221 -0.900
S -2.553 -1.390 1.307
H 3.354 0.398 0.086
H 1.696 1.704 -3.380
H -1.330 -3.132 0.289
H -2.206 -2.081 -0.866
H -2.029 -0.840 3.477
C 2.782 1.322 0.189
O 0.826 -1.784 0.056
C 0.873 2.245 -2.932
H 1.431 0.003 -1.684
C -1.549 -2.109 0.002

Bonds of each atom but hydrogen, with their lengths:
C1: O15 1.337, O23 1.205, C26 1.503
O2: C9 1.208
C4: H10 1.083, C11 1.495, C24 1.332
O5: S16 1.432
O7: S16 1.430
C9: O2 1.208, C11 1.535, C22 1.499
C11: C4 1.495, C9 1.535, O15 1.429, H25 1.090
C12: H3 1.087, H6 1.087, S16 1.761, H21 1.088
O15: C1 1.337, C11 1.429
S16: O5 1.432, O7 1.430, C12 1.761, C26 1.797
C22: H8 1.089, C9 1.499, H14 1.085, H17 1.092
O23: C1 1.205
C24: C4 1.332, H13 1.079, H18 1.082
C26: C1 1.503, S16 1.797, H19 1.085, H20 1.089

Double bonds: C1=O23, O2=C9, C4=C24, O5=S16, O7=S16

C11 [C@H]: H25, O15, C9 anticlockwise seen from C4

SMILES: C=C[C@H](OC(=O)CS(C)(=O)=O)C(C)=O

Atoms in the order of the SMILES: C24, C4, C11, O15, C1, O23, C26, S16, C12, O7, O5, C9, C22, O2

21
C7H10O4
C -0.822 0.131 0.544
H 2.183 0.623 0.918
H -4.840 2.083 1.011
H 0.900 -3.162 1.219
O 0.461 -2.461 0.720
H -0.848 0.261 1.626
H -1.349 1.247 -1.218
C -2.728 1.677 0.299
C 1.186 -1.355 0.883
H 2.316 -1.574 -1.394
O 1.422 0.954 0.424
H 2.531 0.172 -1.677
O 0.589 -0.419 -1.245
C 1.861 -0.675 -1.818
H -0.718 2.234 0.090
C -3.850 1.888 0.682
C 0.613 -0.143 0.128
O 2.197 -1.304 1.538
H 1.690 -0.833 -2.877
H -1.433 -0.731 0.287
C -1.364 1.387 -0.139

Bonds of each atom but hydrogen, with their lengths:
C1: H6 1.090, C17 1.519, H20 1.087, C21 1.529
O5: H4 0.966, C9 1.332
C8: C16 1.204, C21 1.462
C9: O5 1.332, C17 1.539, O18 1.206
O11: H2 0.966, C17 1.395
O13: C14 1.418, C17 1.401
C14: H10 1.093, H12 1.089, O13 1.418, H19 1.084
C16: H3 1.061, C8 1.204
C17: C1 1.519, C9 1.539, O11 1.395, O13 1.401
O18: C9 1.206
C21: C1 1.529, H7 1.088, C8 1.462, H15 1.090

Double bond: C9=O18
Triple bond: C8#C16

SMILES: C#CCC[C@](O)(OC)C(=O)O

Atoms in the order of the SMILES: C16, C8, C21, C1, C17, O11, O13, C14, C9, O18, O5

29
C12H15NO
C -0.242 -1.639 -1.296
C 0.043 1.862 3.507
H -2.797 -2.251 2.339
C -1.185 -0.386 0.662
O -2.409 -1.377 2.251
C 1.007 -0.512 -3.044
H 2.725 -1.105 -4.187
C 0.819 0.685 -2.364
C 0.111 0.729 -1.166
C 0.461 -1.674 -2.486
H 1.231 1.599 -2.771
H 0.930 1.314 1.563
N -1.745 -1.486 1.018
H 0.595 -2.619 -2.996
H -2.034 0.800 2.202
H -0.010 1.681 -0.669
H 2.013 0.425 -4.695
H -0.922 2.169 3.881
H -0.431 -0.291 3.808
C -0.432 -0.429 -0.613
C 0.339 0.386 3.470
H 0.855 2.536 3.732
H 1.223 -1.100 -5.099
H -1.470 1.720 0.819
C 0.072 1.132 2.196
H -0.651 -2.545 -0.877
C -1.231 0.880 1.473
C 1.783 -0.573 -4.328
H 1.352 0.070 3.671

Bonds of each atom but hydrogen, with their lengths:
C1: C10 1.383, C20 1.402, H26 1.079
C2: H18 1.080, C21 1.506, H22 1.079, C25 1.501
C4: N13 1.285, C20 1.481, C27 1.504
O5: H3 0.960, N13 1.405
C6: C8 1.389, C10 1.400, C28 1.502
C8: C6 1.389, C9 1.392, H11 1.082
C9: C8 1.392, H16 1.081, C20 1.393
C10: C1 1.383, C6 1.400, H14 1.082
N13: C4 1.285, O5 1.405
C20: C1 1.402, C4 1.481, C9 1.393
C21: C2 1.506, H19 1.080, C25 1.500, H29 1.080
C25: C2 1.501, H12 1.082, C21 1.500, C27 1.511
C27: C4 1.504, H15 1.087, H24 1.091, C25 1.511
C28: C6 1.502, H7 1.091, H17 1.088, H23 1.089

Double bond: C4=N13
Aromatic bonds: C1:C10, C1:C20, C6:C8, C6:C10, C8:C9, C9:C20

C4=N13 E: C20 and O5 on opposite sides

SMILES: Cc1ccc(/C(CC2CC2)=N/O)cc1

Atoms in the order of the SMILES: C28, C6, C10, C1, C20, C4, C27, C25, C21, C2, N13, O5, C9, C8

30
C11H16O3
H -0.104 -0.640 -2.280
H -4.023 -2.121 -1.907
C -3.418 -1.519 -1.235
C 2.952 3.131 1.777
H 3.006 2.740 2.793
H 0.326 3.549 1.178
C -1.123 -1.400 -0.586
C 2.508 1.118 0.326
H 3.544 0.832 0.456
H 2.596 4.157 1.835
H -0.773 -3.208 1.277
O -0.051 -2.264 -0.427
H -3.410 -0.488 -1.594
O -1.654 -0.988 0.645
H -1.167 2.135 -0.178
H -1.039 -0.349 1.020
C -0.345 -3.448 0.306
H 0.604 -3.956 0.438
C 1.670 0.319 -0.437
H -3.841 -1.543 -0.234
H 3.964 3.143 1.374
C 2.042 2.289 0.928
H 2.045 -0.591 -0.885
C 0.330 0.667 -0.627
H -1.458 0.360 -1.748
C -0.600 -0.218 -1.408
H -1.032 -4.085 -0.248
O -2.123 -2.097 -1.261
C -0.135 1.839 -0.032
C 0.709 2.638 0.734

Bonds of each atom but hydrogen, with their lengths:
C3: H2 1.086, H13 1.092, H20 1.087, O28 1.418
C4: H5 1.090, H10 1.088, H21 1.089, C22 1.503
C7: O12 1.386, O14 1.403, C26 1.532, O28 1.393
C8: H9 1.083, C19 1.387, C22 1.397
O12: C7 1.386, C17 1.423
O14: C7 1.403, H16 0.963
C17: H11 1.088, O12 1.423, H18 1.084, H27 1.088
C19: C8 1.387, H23 1.081, C24 1.397
C22: C4 1.503, C8 1.397, C30 1.392
C24: C19 1.397, C26 1.503, C29 1.394
C26: H1 1.088, C7 1.532, C24 1.503, H25 1.089
O28: C3 1.418, C7 1.393
C29: H15 1.083, C24 1.394, C30 1.392
C30: H6 1.083, C22 1.392, C29 1.392

Aromatic bonds: C8:C19, C8:C22, C19:C24, C22:C30, C24:C29, C29:C30

SMILES: COC(O)(Cc1ccc(C)cc1)OC

Atoms in the order of the SMILES: C17, O12, C7, O14, C26, C24, C29, C30, C22, C4, C8, C19, O28, C3